# Deprotonation enthalpies, computed (isolated molecules, 298.15 K, machine-learned potential, ±2 kJ/mol)

## CC(CCN)CC(C)(C)C

ion formed: atom; deprotonation enthalpy (kJ/mol)
CC(CC[NH-])CC(C)(C)C: N; 1641

## CC(CCN)CC(F)(F)F

CC(CC[NH-])CC(F)(F)F: N; 1617

## CC(CCN)CC(N)=O

CC(CCN)CC([NH-])=O: N; 1485
CC([CH-]C(N)=O)CCN: C; 1558

## CC(CCN)CCO

CC(CCN)CC[O-]: O; 1547